Isomers (calculated, isolated molecules, 298.15 K):

C16H29N3OS (±0.3 kcal/mol)

isomer: relative enthalpy (kcal/mol)
N[C@@H]1CN(CO)[C@@H]2[C@H]1CCC[C@H]2/C=C\[C@@H]1CCSCNC1: 0.0
N[C@@H]1CN(CO)[C@@H]2[C@@H]1CCC[C@H]2/C=C\[C@@H]1CCSCNC1: 3.4
N[C@@H]1CN(CO)[C@@H]2[C@H]1CCC[C@H]2/C=C\[C@H]1CCSCNC1: 1.7
N[C@@H]1CN(CO)[C@@H]2[C@H]1CCC[C@H]2/C=C/[C@@H]1CCSCNC1: 1.7

C14H13FO (±0.7 kcal/mol)

C#CC/C=C\OCC(=C)c1ccc(F)cc1: 28.5
Fc1ccc([C@H]2C=C[C@H]([C@@H]3CO3)C=C2)cc1: 0.0

C17H21N3O (±0.3 kcal/mol)

C[C@@H]1CCCCC[C@H]1C(=O)Nc1cnnc2ccccc12: 0.0
C[C@@H]1CCCCC[C@@H]1C(=O)Nc1cnnc2ccccc12: 1.5

C5H6N2 (±0.17 kcal/mol)

N#CC/C=C\C=N: 2.2
N#CC/C=C/C=N: 0.0

C5H6F3NO2 (±0.5 kcal/mol)

N[C@@H]1C[C@H](C(F)(F)F)C(=O)O1: 0.0
O=C1C[C@@H](O)CN1C(F)(F)F: 7.2
O=C1C[C@@H](C(F)(F)F)CN1O: 35.0

C14H28N4S (±0.3 kcal/mol)

CN[C@@H]1CSC[C@@H](NC[C@@]23CCC[C@@H]2N3)[C@@H]1N(C)C: 0.4
CN[C@@H]1CSC[C@@H](NC[C@@]23CCC[C@@H]2N3)[C@H]1N(C)C: 0.0

C15H14N2O2S (±0.9 kcal/mol)

CS(=O)(=O)c1ccc(C#Cc2ccccc2NN)cc1: 39.7
COC(=O)[C@@H]1CCc2ccc(/C=C/c3cnns3)cc21: 0.0
C#Cc1cnc2cc3c(cc2c1)C[C@@]3(CC)S(N)(=O)=O: 33.1
CSc1c(Oc2ccccc2)cc(NO)c2[nH]ccc12: 22.8

C7H10N2O (±0.2 kcal/mol)

CC(C)[C@@H]1C(=O)N[C@@H]1C#N: 0.2
CC(C)[C@@H]1C(=O)N[C@H]1C#N: 0.0